Computed positions (Å), relaxed positions (Å), forces (eV/Å, ±0.009) and work on the way back, half of force times distance (eV), distorted molecules. Atoms in the order of the SMILES, hydrogens last

COc1cccc(C#N)c1:

atom x y z x0 y0 z0 Fx Fy Fz work
C1 1.195 2.139 1.352 1.195 2.139 1.352 0.013 0.029 0.038 0.000
O2 0.887 1.898 -0.008 0.887 1.898 -0.008 -0.009 -0.017 -0.057 0.000
C3 0.294 0.718 -0.306 0.294 0.718 -0.306 0.021 0.014 0.099 0.000
C4 0.002 0.508 -1.657 0.002 0.508 -1.657 -0.007 0.007 -0.003 0.000
C5 -0.609 -0.665 -2.064 -0.609 -0.665 -2.064 -0.027 -0.079 -0.007 0.000
C6 -0.940 -1.651 -1.138 -0.940 -1.651 -1.138 0.029 0.208 -0.474 0.000
C7 -0.644 -1.435 0.202 -0.644 -1.435 0.202 1.064 3.212 -3.060 0.000
C8 -0.946 -2.357 1.097 -0.972 -2.437 1.176 -3.179 -9.782 9.497 0.808
N9 -1.233 -3.245 1.964 -1.233 -3.245 1.964 1.951 6.038 -5.879 0.000
C10 -0.026 -0.254 0.633 -0.026 -0.254 0.633 0.158 0.405 -0.173 0.000
H11 1.652 3.122 1.385 1.652 3.122 1.385 -0.005 -0.015 -0.004 0.000
H12 0.293 2.137 1.965 0.293 2.137 1.965 -0.007 0.001 0.001 0.000
H13 1.897 1.397 1.734 1.897 1.397 1.734 0.005 -0.008 -0.002 0.000
H14 0.264 1.280 -2.366 0.264 1.280 -2.366 0.001 0.004 -0.001 0.000
H15 -0.830 -0.816 -3.110 -0.830 -0.816 -3.110 -0.005 0.003 -0.016 0.000
H16 -1.417 -2.570 -1.445 -1.417 -2.570 -1.445 0.007 0.003 0.030 0.000
H17 0.187 -0.126 1.682 0.187 -0.126 1.682 -0.008 -0.022 0.011 0.000

Sum of the work: 0.808 eV. Energy above the relaxed shape: 0.854 eV

C/N=C(/CF)C(F)F:

atom x y z x0 y0 z0 Fx Fy Fz work
C1 -1.500 1.003 -0.931 -1.502 1.022 -0.937 -0.521 0.250 -0.631 0.005
N2 -0.540 0.996 0.132 -0.563 1.019 0.173 -0.656 0.962 0.433 0.027
C3 0.224 0.036 0.377 0.251 0.066 0.353 1.215 0.902 0.586 0.023
C4 1.220 0.239 1.521 1.232 0.179 1.484 1.476 -3.560 -2.406 0.160
F5 1.281 -1.016 2.188 1.260 -1.012 2.197 -0.106 0.619 0.136 0.003
C6 0.359 -1.191 -0.444 0.379 -1.193 -0.490 1.532 -0.740 -1.853 0.059
F7 -0.787 -1.834 -0.593 -0.817 -1.819 -0.603 -1.062 -0.372 0.061 0.013
F8 0.786 -0.869 -1.770 0.792 -0.870 -1.746 -0.395 0.019 1.528 0.017
H9 -1.365 0.242 -1.696 -1.351 0.244 -1.680 -0.029 -0.100 0.050 0.000
H10 -1.471 1.985 -1.425 -1.440 1.997 -1.413 0.022 -0.278 0.275 0.000
H11 -2.499 0.903 -0.484 -2.503 0.928 -0.519 0.290 0.012 -0.124 0.002
H12 0.911 0.963 2.174 0.931 0.985 2.146 -0.680 1.779 1.481 -0.008
H13 2.274 0.361 1.140 2.242 0.355 1.108 -1.142 0.367 0.293 0.012
H14 1.101 -1.898 -0.084 1.091 -1.901 -0.073 0.057 0.137 0.171 0.000

Sum of the work: 0.314 eV. Energy above the relaxed shape: 0.315 eV